# Isomers (calculated, isolated molecules, 298.15 K)

## C16H15NO (±0.03 eV)

isomer,enthalpy above the lowest of these (eV)
Nc1ccc([C@H]2C=C[C@@H](c3ccco3)C=C2)cc1,0.000
Nc1ccc(C2=C[C@@H](Oc3ccccc3)C2)cc1,0.091
COc1ccc(C2=C[C@@H](c3ccncc3)C2)cc1,0.452
COc1ccc([C@@H]2C=C(c3ccncc3)C2)cc1,0.499
COc1ccc([C@@H]2C=C2c2ccc(N)cc2)cc1,1.092

## C9H13NO3 (±0.01 eV)

isomer,enthalpy above the lowest of these (eV)
COC(=O)[C@@H]1C(=O)N[C@H]1C1CCC1,0.000
COC(=O)[C@@H]1C(=O)N[C@@H]1C1CCC1,0.070